Vibrations, calculated (gas phase, harmonic)

C=CO[C@@H]([SiH3])/C=C/C(F)F, C6H10F2OSi

Harmonic vibrations (cm^-1): 35, 65, 86, 110, 120, 145, 161, 224, 247, 298, 332, 435, 465, 545, 573, 603, 642, 694, 713, 796, 840, 870, 912, 932, 957, 962, 986, 988, 998, 1073, 1083, 1116, 1177, 1196, 1228, 1269, 1320, 1346, 1356, 1373, 1427, 1440, 1679, 1728, 2255, 2272, 2284, 3005, 3096, 3142, 3181, 3195, 3210, 3276
Zero-point energy: 92.2 kcal/mol
Entropy at 298.15 K (vibrations below 60 cm^-1 counted as 60): 454.4 J/(mol K)
Rotational constants (GHz): 1.388, 0.637, 0.478

C=CO[C@@H]([SiH3])/C=C\C(F)F, C6H10F2OSi

Harmonic vibrations (cm^-1): 13, 39, 92, 103, 134, 144, 176, 220, 271, 316, 364, 419, 520, 531, 580, 611, 640, 679, 712, 744, 837, 850, 932, 939, 955, 963, 988, 995, 1004, 1040, 1084, 1125, 1150, 1203, 1226, 1251, 1327, 1353, 1374, 1384, 1444, 1456, 1677, 1710, 2256, 2272, 2280, 3019, 3112, 3165, 3182, 3196, 3212, 3276
Zero-point energy: 92.3 kcal/mol
Entropy at 298.15 K (vibrations below 60 cm^-1 counted as 60): 451.1 J/(mol K)
Rotational constants (GHz): 1.381, 0.718, 0.520

C#Cc1ccc2ccc(Br)nc2c1, C11H6BrN

Harmonic vibrations (cm^-1): 77, 95, 104, 190, 206, 264, 270, 378, 400, 407, 442, 484, 534, 605, 608, 625, 634, 664, 673, 702, 785, 787, 808, 860, 921, 939, 968, 980, 992, 1103, 1151, 1161, 1184, 1217, 1275, 1308, 1368, 1402, 1450, 1467, 1533, 1593, 1633, 1664, 2168, 3181, 3187, 3209, 3216, 3226, 3462
Zero-point energy: 83.7 kcal/mol
Entropy at 298.15 K (vibrations below 60 cm^-1 counted as 60): 429.2 J/(mol K)
Rotational constants (GHz): 1.621, 0.270, 0.231